Bonds broken and formed (computed, isolated molecules, 298.15 K, bond dissociation enthalpies in kcal/mol, ±0.5 kcal/mol)

COC(=O)PCC1CCC1 + CCl → COC(C)=O + ClPCC1CCC1: ΔH -20.2 kcal/mol
  broken: C-P in COC(=O)PCC1CCC1 73.7, C-Cl in CCl 83.6
  formed: C-C in COC(C)=O 94.5, P-Cl in ClPCC1CCC1 83.0

COCCPCc1ccccc1 + C → Cc1ccccc1 + COCCPC: ΔH 2.9 kcal/mol
  broken: C-C in COCCPCc1ccccc1 98.9, C-H in C 104.7
  formed: C-C in Cc1ccccc1 103.0, C-H in COCCPC 97.7

COCPCCl + O → COO + CPCCl: ΔH 55.4 kcal/mol
  broken: O-C in COCPCCl 79.9, O-H in O 118.6
  formed: O-O in COO 44.1, C-H in CPCCl 99.0